Distorted molecules: computed positions (Å), relaxed positions (Å), forces (eV/Å, ±0.009) and work on the way back, half of force times distance (eV); atoms in the order of the SMILES, hydrogens last

**CN(C)/N=C/C=C/C(N)=O**

atom x y z x0 y0 z0 Fx Fy Fz work
C1 1.17 -3.15 1.28 1.21 -3.13 1.32 2.31 0.52 0.94 0.07
N2 1.08 -1.72 1.40 1.09 -1.69 1.39 0.35 1.37 -0.62 0.03
C3 2.36 -0.95 1.45 2.34 -0.96 1.43 -0.61 -1.55 -1.07 0.02
N4 0.08 -1.25 0.60 0.08 -1.22 0.63 0.47 1.19 0.31 0.02
C5 0.10 0.01 0.24 0.09 0.00 0.20 -0.86 -0.83 -0.57 0.02
C6 -1.04 0.48 -0.54 -1.05 0.47 -0.55 -0.04 -1.45 0.49 0.01
C7 -1.16 1.71 -1.03 -1.17 1.71 -1.02 1.23 2.06 0.22 -0.01
C8 -2.34 2.16 -1.78 -2.37 2.12 -1.79 -2.06 -4.72 -0.16 0.13
N9 -2.34 3.39 -2.21 -2.37 3.42 -2.20 -0.29 3.89 -0.79 0.06
O10 -3.27 1.35 -2.07 -3.28 1.36 -2.06 1.61 1.59 0.63 0.00
H11 0.19 -3.53 1.31 0.21 -3.55 1.33 -1.10 -0.68 -0.09 -0.01
H12 1.76 -3.47 2.16 1.76 -3.49 2.18 -0.43 -0.28 -0.42 0.00
H13 1.73 -3.45 0.38 1.71 -3.45 0.40 -0.28 -0.10 -0.12 0.00
H14 2.21 0.02 1.87 2.20 0.01 1.91 -0.06 0.36 0.50 0.01
H15 3.06 -1.56 2.03 3.05 -1.53 2.03 -0.07 0.35 0.02 0.01
H16 2.78 -0.80 0.42 2.76 -0.81 0.43 -0.30 -0.19 0.59 0.01
H17 0.90 0.71 0.41 0.90 0.69 0.39 0.28 0.05 0.25 0.00
H18 -1.83 -0.24 -0.71 -1.85 -0.24 -0.73 0.19 0.24 0.01 0.00
H19 -0.35 2.46 -0.83 -0.38 2.44 -0.86 -0.82 -0.75 -0.22 0.02
H20 -1.69 4.07 -1.83 -1.71 4.08 -1.82 -0.36 -0.47 -0.30 0.00
H21 -3.19 3.77 -2.64 -3.21 3.77 -2.61 0.85 -0.61 0.41 0.00

Sum of the work: 0.38 eV. Energy above the relaxed shape: 0.40 eV

**C#CC[C@H](Br)[S@](C)=O**

atom x y z x0 y0 z0 Fx Fy Fz work
C1 -0.89 -3.32 0.13 -0.89 -3.32 0.13 -2.43 -12.65 -1.54 0.00
C2 -0.68 -2.24 0.27 -0.66 -2.15 0.28 2.89 15.09 1.77 0.72
C3 -0.40 -0.72 0.42 -0.40 -0.72 0.42 -0.38 -1.99 -0.24 0.00
C4 0.02 -0.09 -0.90 0.02 -0.09 -0.90 -0.06 -0.20 0.05 0.00
Br5 1.80 -0.60 -1.46 1.80 -0.60 -1.46 0.00 0.01 0.00 0.00
S6 -0.12 1.73 -0.92 -0.12 1.73 -0.92 -0.02 0.00 0.02 0.00
C7 0.96 2.10 0.47 0.96 2.10 0.47 0.02 -0.02 0.02 0.00
O8 -1.50 2.00 -0.46 -1.50 2.00 -0.46 0.01 0.00 -0.01 0.00
H9 -1.09 -4.36 0.01 -1.09 -4.36 0.01 0.02 0.06 0.01 0.00
H10 -1.30 -0.20 0.75 -1.30 -0.20 0.75 -0.01 -0.16 -0.02 0.00
H11 0.38 -0.56 1.17 0.38 -0.56 1.17 -0.04 -0.16 -0.03 0.00
H12 -0.65 -0.41 -1.70 -0.65 -0.41 -1.70 0.01 0.02 -0.01 0.00
H13 0.50 1.71 1.38 0.50 1.71 1.38 0.00 0.00 -0.01 0.00
H14 1.00 3.18 0.53 1.00 3.18 0.53 0.00 0.01 -0.01 0.00
H15 1.95 1.69 0.31 1.95 1.69 0.31 -0.01 0.01 0.00 0.00

Sum of the work: 0.72 eV. Energy above the relaxed shape: 0.70 eV

**Cl[C@H]1CN1**

atom x y z x0 y0 z0 Fx Fy Fz work
Cl1 -0.02 -0.05 -2.09 0.04 -0.05 -2.10 0.24 -0.20 0.20 0.01
C2 0.10 -0.58 -0.39 0.08 -0.59 -0.43 -1.22 -1.00 -1.69 0.05
C3 0.41 0.40 0.59 0.43 0.39 0.61 0.93 -0.62 1.73 0.03
N4 -0.96 -0.13 0.47 -0.95 -0.14 0.48 1.11 -1.40 1.51 0.02
H5 0.29 -1.64 -0.31 0.37 -1.63 -0.36 0.41 -0.01 -0.16 0.02
H6 0.64 1.36 0.22 0.62 1.40 0.27 0.19 1.14 -0.21 0.02
H7 0.97 0.03 1.46 0.95 0.08 1.50 -0.43 0.57 -0.29 0.01
H8 -1.55 0.48 0.01 -1.54 0.54 0.02 -1.23 1.52 -1.09 0.03

Sum of the work: 0.19 eV. Energy above the relaxed shape: 0.18 eV

**CN(C)[C@H]1C[C@@H]2CCC[C@H]1C2**

atom x y z x0 y0 z0 Fx Fy Fz work
C1 -2.79 0.84 -0.30 -2.81 0.72 -0.22 0.97 -11.35 2.19 0.76
N2 -1.48 1.18 -0.34 -1.48 1.31 -0.32 1.06 3.70 0.81 0.25
C3 -1.37 2.08 -1.40 -1.44 2.11 -1.54 -4.86 2.83 -0.42 0.24
C4 -0.49 0.21 -0.47 -0.43 0.28 -0.38 3.17 1.91 6.83 0.47
C5 0.95 0.98 -0.35 0.98 0.94 -0.39 -1.48 0.06 -1.97 0.02
C6 1.70 0.30 0.69 1.75 0.32 0.79 2.62 2.19 6.92 0.43
C7 2.50 -0.90 0.46 2.44 -0.99 0.41 -4.71 -4.17 -0.59 0.34
C8 1.48 -1.92 -0.28 1.46 -1.94 -0.29 3.14 -1.43 0.09 -0.02
C9 0.27 -1.97 0.51 0.13 -2.03 0.46 -5.15 -1.34 -4.02 0.50
C10 -0.35 -0.63 0.95 -0.40 -0.65 0.85 -3.36 -3.20 -4.76 0.35
C11 0.59 -0.05 1.80 0.61 0.03 1.77 1.52 6.46 0.36 0.27
H12 -3.02 0.05 -1.18 -2.99 -0.02 -1.01 0.06 1.31 1.30 0.07
H13 -3.49 1.49 -0.34 -3.55 1.51 -0.32 -4.22 5.24 -0.19 0.18
H14 -3.01 0.14 0.73 -2.96 0.24 0.74 0.34 1.93 -2.72 0.09
H15 -2.19 2.93 -1.41 -2.19 2.89 -1.48 1.61 -1.24 0.87 -0.01
H16 -1.68 1.67 -2.31 -1.65 1.50 -2.43 -0.36 -1.69 -2.23 0.27
H17 -0.50 2.53 -1.60 -0.47 2.57 -1.67 3.73 1.62 -0.12 0.09
H18 -0.64 -0.35 -1.30 -0.58 -0.32 -1.29 -0.12 -2.43 -2.90 -0.05
H19 1.45 0.81 -1.28 1.50 0.81 -1.34 0.53 0.32 -1.05 0.04
H20 0.90 2.10 -0.17 0.86 2.01 -0.21 -0.37 -1.49 -0.11 0.08
H21 2.52 1.03 1.22 2.48 1.02 1.19 -2.05 -1.01 -1.24 0.06
H22 2.82 -1.61 1.22 2.83 -1.46 1.31 0.34 1.02 1.28 0.14
H23 3.21 -0.80 -0.20 3.29 -0.79 -0.25 4.14 0.95 -3.15 0.25
H24 1.95 -3.03 -0.40 1.91 -2.93 -0.39 -0.95 2.65 0.15 0.15
H25 1.30 -1.52 -1.27 1.28 -1.58 -1.30 -0.06 -0.14 -0.27 0.01
H26 0.19 -2.66 1.25 0.26 -2.62 1.37 0.70 -1.68 2.47 0.14
H27 -0.59 -2.58 -0.28 -0.60 -2.55 -0.16 1.88 1.81 1.93 0.13
H28 -1.39 -0.83 1.27 -1.37 -0.76 1.31 0.60 0.16 0.41 0.02
H29 0.96 -0.52 2.65 0.92 -0.60 2.61 0.56 -1.47 1.01 0.03
H30 0.18 0.97 2.24 0.20 0.96 2.17 0.73 -1.54 -0.88 0.05

Sum of the work: 5.35 eV. Energy above the relaxed shape: 5.64 eV

**N[C@](O)(CCF)c1ccc(F)cc1**

atom x y z x0 y0 z0 Fx Fy Fz work
N1 -0.54 0.53 -2.27 -0.49 0.52 -2.33 3.91 -0.16 -2.06 0.16
C2 -0.48 -0.27 -1.09 -0.52 -0.33 -1.17 1.21 -3.31 -5.83 0.31
O3 -0.20 -1.73 -1.45 -0.24 -1.67 -1.57 6.37 9.23 -10.69 0.79
C4 -1.78 -0.24 -0.64 -1.93 -0.25 -0.57 -11.26 2.20 3.90 0.97
C5 -2.12 -0.92 0.72 -2.10 -0.98 0.74 3.74 -1.67 0.66 0.09
F6 -1.85 -2.40 0.62 -1.87 -2.35 0.57 -0.98 1.76 -0.25 0.06
C7 0.52 0.20 -0.24 0.52 0.17 -0.18 3.38 0.60 4.59 0.13
C8 0.40 1.54 0.15 0.54 1.52 0.18 5.20 -0.68 2.55 0.41
C9 1.45 2.04 1.09 1.45 2.00 1.11 0.22 -5.36 0.30 0.11
C10 2.40 1.07 1.79 2.35 1.11 1.68 -3.54 2.45 -4.42 0.38
F11 3.37 1.61 2.55 3.23 1.56 2.58 -0.37 -0.85 -0.04 0.05
C12 2.38 -0.26 1.27 2.37 -0.23 1.34 -1.25 5.41 1.28 0.13
C13 1.49 -0.73 0.41 1.45 -0.69 0.40 -3.68 1.62 -3.44 0.12
H14 -1.19 0.11 -2.92 -1.11 0.14 -3.03 -0.10 -0.13 -0.16 0.00
H15 0.46 0.40 -2.74 0.44 0.51 -2.73 -2.71 0.54 0.93 0.06
H16 -0.56 -2.12 -0.86 -0.64 -2.27 -0.93 -6.81 -8.02 10.89 0.49
H17 -2.27 0.99 -0.39 -2.16 0.80 -0.40 1.99 -3.36 -0.69 0.43
H18 -2.75 -0.55 -1.38 -2.64 -0.64 -1.30 3.28 0.41 1.40 0.22
H19 -3.08 -0.77 1.16 -3.12 -0.87 1.12 -1.04 -0.10 -0.39 0.03
H20 -1.37 -0.73 1.55 -1.39 -0.63 1.49 -0.85 0.50 -1.30 0.07
H21 -0.11 2.30 -0.35 -0.16 2.20 -0.29 -1.23 0.53 -0.67 -0.02
H22 1.46 3.04 1.30 1.47 3.04 1.40 0.23 2.23 0.67 0.03
H23 3.00 -0.85 1.70 3.09 -0.89 1.79 4.23 -4.09 2.51 0.39
H24 1.50 -1.75 0.04 1.46 -1.73 0.11 0.07 0.23 0.29 0.01

Sum of the work: 5.44 eV. Energy above the relaxed shape: 5.46 eV